Computed heats of reaction (isolated molecules, 298.15 K, from a machine-learned potential, ±0.6 kcal/mol):

| reaction | type | reaction enthalpy (kcal/mol) | ΔG (kcal/mol) |
| --- | --- | --- | --- |
| CN(C)CCN(C)C + chlorine (ClCl) → CN(C)CCN(C)CCl + hydrogen chloride (Cl) | chlorination of a saturated carbon | -36.0 | -35.9 |
| CN(C)CC[N+](=O)[O-] + methane (C) → CCN(C)C + nitromethane (C[N+](=O)[O-]) | exchange of groups with methane | 4.7 | 2.1 |
| COC(=O)CCCF + methane (C) → CCCCF + methyl formate (COC=O) | exchange of groups with methane | 10.3 | 8.1 |